**Bonds broken and formed, computed (isolated molecules, 298.15 K, bond dissociation enthalpies in kcal/mol, ±0.7 kcal/mol)**

Fc1ccc2cccc(Cc3ccccc3)c2c1 + F → Fc1ccc2cccc(F)c2c1 + Cc1ccccc1; broken C-C in Fc1ccc2cccc(Cc3ccccc3)c2c1 91.7, F-H in F 136.3; formed C-F in Fc1ccc2cccc(F)c2c1 126.6, C-H in Cc1ccccc1 89.5; ΔH 228.0 - 216.1 = 11.9 kcal/mol